**Computed bond strengths (gas phase, 298.15 K, machine-learned potential, ±2 kJ/mol)**

**CC(C)(C)CC#CCCl**

| bond | radicals formed | bond dissociation enthalpy (kJ/mol) |
| --- | --- | --- |
| C-C | [CH3] (methyl radical) + C[C](C)CC#CCCl | 371 |
| C-C | C[C](C)C (tert-butyl radical) + [CH2]C#CCCl | 322 |
| C-C | [CH2]C(C)(C)C + [C]#CCCl | 534 |
| C-C | [C]#CCC(C)(C)C + [CH2]Cl | 502 |
| C-Cl | [CH2]C#CCC(C)(C)C + [Cl] (chlorine atom) | 293 |
| C-H | [CH2]C(C)(C)CC#CCCl + [H] (hydrogen atom) | 429 |
| C-H | CC(C)(C)[CH]C#CCCl + [H] (hydrogen atom) | 375 |
| C-H | CC(C)(C)CC#C[CH]Cl + [H] (hydrogen atom) | 363 |

**CC(C)(C)CC#CCO**

| bond | radicals formed | bond dissociation enthalpy (kJ/mol) |
| --- | --- | --- |
| C-C | [CH3] (methyl radical) + C[C](C)CC#CCO | 372 |
| C-C | C[C](C)C (tert-butyl radical) + [CH2]C#CCO | 322 |
| C-C | [CH2]C(C)(C)C + [C]#CCO | 530 |
| C-C | [C]#CCC(C)(C)C + [CH2]O | 499 |
| C-O | [CH2]C#CCC(C)(C)C + [OH] (hydroxyl radical) | 337 |
| C-H | [CH2]C(C)(C)CC#CCO + [H] (hydrogen atom) | 430 |
| C-H | CC(C)(C)[CH]C#CCO + [H] (hydrogen atom) | 376 |
| C-H | CC(C)(C)CC#C[CH]O + [H] (hydrogen atom) | 349 |
| O-H | CC(C)(C)CC#CC[O] + [H] (hydrogen atom) | 443 |

**CC(C)(C)CC#Cc1ccc(Cl)cc1**

| bond | radicals formed | bond dissociation enthalpy (kJ/mol) |
| --- | --- | --- |
| C-C | [CH3] (methyl radical) + C[C](C)CC#Cc1ccc(Cl)cc1 | 372 |
| C-C | C[C](C)C (tert-butyl radical) + [CH2]C#Cc1ccc(Cl)cc1 | 311 |
| C-C | [CH2]C(C)(C)C + [C]#Cc1ccc(Cl)cc1 | 521 |
| C-C | [C]#CCC(C)(C)C + Clc1cc[c]cc1 | 587 |
| C-Cl | CC(C)(C)CC#Cc1cc[c]cc1 + [Cl] (chlorine atom) | 406 |
| C-H | [CH2]C(C)(C)CC#Cc1ccc(Cl)cc1 + [H] (hydrogen atom) | 429 |
| C-H | CC(C)(C)[CH]C#Cc1ccc(Cl)cc1 + [H] (hydrogen atom) | 365 |
| C-H | CC(C)(C)CC#Cc1[c]cc(Cl)cc1 + [H] (hydrogen atom) | 476 |
| C-H | CC(C)(C)CC#Cc1c[c]c(Cl)cc1 + [H] (hydrogen atom) | 479 |

**CC(C)C#CCCl**

| bond | radicals formed | bond dissociation enthalpy (kJ/mol) |
| --- | --- | --- |
| C-C | [CH3] (methyl radical) + C[CH]C#CCCl | 324 |
| C-C | C[CH]C (isopropyl radical) + [C]#CCCl | 519 |
| C-C | [C]#CC(C)C + [CH2]Cl | 502 |
| C-Cl | [CH2]C#CC(C)C + [Cl] (chlorine atom) | 293 |
| C-H | [CH2]C(C)C#CCCl + [H] (hydrogen atom) | 430 |
| C-H | C[C](C)C#CCCl + [H] (hydrogen atom) | 359 |
| C-H | CC(C)C#C[CH]Cl + [H] (hydrogen atom) | 363 |